# Bond dissociation enthalpies of [C-]#[N+]CC(C)C (computed, gas phase, 298.15 K, ±0.4 kcal/mol)

bond: radicals formed | bond dissociation enthalpy (kcal/mol)
C-C: [C-]#[N+][CH2] + isopropyl radical (C[CH]C) | 84.1
C-C: [C-]#[N+]C[CH]C + methyl radical ([CH3]) | 90.3
C-H: [C-]#[N+][CH]C(C)C + hydrogen atom ([H]) | 93.9
C-H: [C-]#[N+]C[C](C)C + hydrogen atom ([H]) | 98.2
C-H: [C-]#[N+]CC([CH2])C + hydrogen atom ([H]) | 102.1